Computed positions (Å), relaxed molecules. Atoms in no particular order

28
C10H16O2
C 1.23 0.90 -0.67
H 0.07 -0.81 -1.22
C 0.24 1.68 -0.22
H 2.92 -0.48 -2.30
H 1.40 -3.08 -1.73
H -3.75 2.99 0.87
H -1.30 -1.84 2.51
H 1.19 -2.08 0.57
H 2.69 -1.17 0.29
C -1.18 1.24 -0.07
C 2.17 -2.36 -1.47
O -1.89 2.31 0.47
C -0.87 -0.89 2.82
O -1.33 0.06 0.72
H 0.44 2.71 0.07
C 1.81 -1.59 -0.18
C 1.11 -0.52 -1.07
H -0.42 1.10 2.27
H 2.23 1.33 -0.72
H -3.68 1.83 -0.47
H -3.52 1.26 1.21
H -1.62 0.93 -1.03
C -3.29 2.07 0.52
H 1.53 -1.08 -3.23
C -0.83 0.15 1.99
H 3.14 -2.84 -1.51
H -0.48 -0.79 3.82
C 1.98 -1.04 -2.25

SMILES: C=CO[C@H](/C=C\C1CCC1)OC


17
C5H10O2
H -1.17 -1.61 0.24
C -0.66 -0.71 0.57
H -1.31 1.08 3.22
C 1.44 -0.76 -1.77
O 0.47 1.22 -0.58
C -0.72 0.82 2.35
H 1.73 -1.16 -0.80
H 0.29 0.52 2.66
H 0.03 0.71 -2.58
C -0.63 0.29 -0.55
H -1.59 0.75 -0.74
O -1.38 -0.24 1.69
H 1.10 -1.59 -2.40
C 0.35 0.26 -1.64
H 0.36 -0.97 0.86
H -0.62 1.70 1.70
H 2.31 -0.31 -2.23

SMILES: COC[C@H]1O[C@H]1C